Heats of reaction, calculated (gas phase, 298.15 K, ±3 kJ/mol)

reaction,type,heat of reaction (kJ/mol),ΔG (kJ/mol)
CCC(O)C(O)C=O + ClCl = O=CC(O)C(O)CCCl + Cl,chlorination of a saturated carbon,-120.3,-117.0
CCC(O)C(O)C=O = CCC(O)=CC=O + O,loss of water,-22.5,-68.0
CCC(O)C(O)C=O + [H][H] = CCC(O)C(O)CO,hydrogenation of the C=O bond,-76.6,-38.3
CCC(O)C(O)C=O + O = CCC(O)C(O)C(O)O,hydration of the carbonyl group,-37.1,14.4
c1cc2oncc2cn1 + ClCl = Clc1cncc2cnoc12 + Cl,chlorination of the aromatic ring,-108.5,-106.7
c1cc2oncc2cn1 + O[N+](=O)[O-] = O=[N+]([O-])c1nccc2oncc12 + O,nitration of the aromatic ring with nitric acid,-115.3,-109.7
c1cc2oncc2cn1 + ClCl = Clc1cc2oncc2cn1 + Cl,chlorination of the aromatic ring,-123.3,-121.3
c1cc2oncc2cn1 + O[N+](=O)[O-] = O=[N+]([O-])c1cncc2cnoc12 + O,nitration of the aromatic ring with nitric acid,-94.6,-89.3